## Conformers, computed (gas phase, atoms numbered as in the SMILES, hydrogens last, machine-learned potential, ±0.4 kJ/mol)

### O=C(O[C@H]1CCCCN1)N1CC[C@@H]2CCCCC[C@@H]2C1

{"conformer": "1", "shape": "O1-C2-O3-C4 0°; C2-O3-C4-C5 175°; O1-C2-N10-C11 169°; hydrogen bond N9-H···O1 2.27 Å", "energy_above_the_lowest_kj_per_mol": 0.0}
{"conformer": "2", "shape": "O1-C2-O3-C4 4°; C2-O3-C4-C5 81°; O1-C2-N10-C11 -3°; O3 on C4 axial", "energy_above_the_lowest_kj_per_mol": 7.2}
{"conformer": "3", "shape": "O1-C2-O3-C4 1°; C2-O3-C4-C5 172°; O1-C2-N10-C11 -174°; hydrogen bond N9-H···O1 2.29 Å", "energy_above_the_lowest_kj_per_mol": 10.9}
{"conformer": "4", "shape": "O1-C2-O3-C4 -3°; C2-O3-C4-C5 171°; O1-C2-N10-C11 7°; O3 on C4 equatorial; hydrogen bond N9-H···O1 2.25 Å", "energy_above_the_lowest_kj_per_mol": 13.5}
{"conformer": "5", "shape": "O1-C2-O3-C4 -3°; C2-O3-C4-C5 84°; O1-C2-N10-C11 177°; O3 on C4 equatorial", "energy_above_the_lowest_kj_per_mol": 14.6}

### CC/C=C/[C@H]1C[C@H]1OC(C)=O

{"conformer": "1", "shape": "C1-C2-C3-C4 -117°; C3-C4-C5-C6 152°; C6-C7-O8-C9 159°; C7-O8-C9-C10 -176°", "energy_above_the_lowest_kj_per_mol": 0.0}
{"conformer": "2", "shape": "C1-C2-C3-C4 119°; C3-C4-C5-C6 150°; C6-C7-O8-C9 160°; C7-O8-C9-C10 -178°", "energy_above_the_lowest_kj_per_mol": 0.3}
{"conformer": "3", "shape": "C1-C2-C3-C4 -2°; C3-C4-C5-C6 150°; C6-C7-O8-C9 159°; C7-O8-C9-C10 -177°", "energy_above_the_lowest_kj_per_mol": 0.4}
{"conformer": "4", "shape": "C1-C2-C3-C4 116°; C3-C4-C5-C6 14°; C6-C7-O8-C9 149°; C7-O8-C9-C10 -177°", "energy_above_the_lowest_kj_per_mol": 1.3}

### CC/C=C\[C@H]1C[C@H]1OC(C)=O

{"conformer": "1", "shape": "C1-C2-C3-C4 -120°; C3-C4-C5-C6 -172°; C6-C7-O8-C9 154°; C7-O8-C9-C10 -174°", "energy_above_the_lowest_kj_per_mol": 0.0}
{"conformer": "2", "shape": "C1-C2-C3-C4 -117°; C3-C4-C5-C6 144°; C6-C7-O8-C9 -94°; C7-O8-C9-C10 -180°", "energy_above_the_lowest_kj_per_mol": 3.9}
{"conformer": "3", "shape": "C1-C2-C3-C4 -116°; C3-C4-C5-C6 53°; C6-C7-O8-C9 155°; C7-O8-C9-C10 -178°", "energy_above_the_lowest_kj_per_mol": 5.2}
{"conformer": "4", "shape": "C1-C2-C3-C4 124°; C3-C4-C5-C6 -137°; C6-C7-O8-C9 -92°; C7-O8-C9-C10 180°", "energy_above_the_lowest_kj_per_mol": 7.2}
{"conformer": "5", "shape": "C1-C2-C3-C4 -117°; C3-C4-C5-C6 75°; C6-C7-O8-C9 -91°; C7-O8-C9-C10 179°", "energy_above_the_lowest_kj_per_mol": 8.7}

### O=[N+]([O-])/C=C/[C@H]1C[C@H]1c1ccc([N+](=O)[O-])cc1

{"conformer": "1", "shape": "O1-N2-C4-C5 1°; C4-C5-C6-C7 148°; C7-C8-C9-C10 -34°; C11-C12-N13-O14 0°", "energy_above_the_lowest_kj_per_mol": 0.0}
{"conformer": "2", "shape": "O1-N2-C4-C5 -1°; C4-C5-C6-C7 146°; C7-C8-C9-C10 141°; C11-C12-N13-O14 180°", "energy_above_the_lowest_kj_per_mol": 0.1}
{"conformer": "3", "shape": "O1-N2-C4-C5 180°; C4-C5-C6-C7 -4°; C7-C8-C9-C10 -30°; C11-C12-N13-O14 -180°", "energy_above_the_lowest_kj_per_mol": 6.5}

### CO/C(CC(N)=O)=N/CS

{"conformer": "1", "shape": "C1-O2-C3-C4 -177°; O2-C3-C4-C5 81°; C3-C4-C5-N6 -61°; C4-C5-N6-H16 173°; C3-N8-C9-S10 87°", "energy_above_the_lowest_kj_per_mol": 0.0}
{"conformer": "2", "shape": "C1-O2-C3-C4 -177°; O2-C3-C4-C5 89°; C3-C4-C5-N6 -67°; C4-C5-N6-H16 172°; C3-N8-C9-S10 -85°", "energy_above_the_lowest_kj_per_mol": 1.9}
{"conformer": "3", "shape": "C1-O2-C3-C4 -178°; O2-C3-C4-C5 64°; C3-C4-C5-N6 55°; C4-C5-N6-H16 10°; C3-N8-C9-S10 88°", "energy_above_the_lowest_kj_per_mol": 2.6}